Enthalpies of isomers (computed, gas phase, 298.15 K)

C11H14O2 (±2 kJ/mol):

isomer	relative enthalpy (kJ/mol)
CC1(Cc2ccccc2)OCCO1	0.0
CO[C@H]1C[C@@H](c2ccccc2)CO1	23.0
C=CC[C@](O)(OC)c1ccccc1	45.1
CO[C@H]1CCC=C[C@@H]1c1ccco1	113.1
O=CC[C@H](Cc1ccco1)C1CC1	136.5
C#CC[C@H]1C(=O)OC[C@@H]1C1CCC1	181.1
C=CO[C@H](/C=C/CC)c1ccco1	187.8
C#CC[C@H](C=C)OC/C=C/C(C)=O	298.6

C12H13NS (±3 kJ/mol):

isomer	relative enthalpy (kJ/mol)
CC(C)c1ccc2ccc(S)cc2n1	0.0
c1cc2cc3c(cc2s1)NCCCC3	19.1
CSc1cccc2cc(CN)ccc12	28.5
N#CC[C@H]1CCC=C[C@@H]1c1cccs1	98.7

C9H10N2O2S (±1 kJ/mol):

isomer	relative enthalpy (kJ/mol)
CS[C@H]1N[C@@H]1c1ccc([N+](=O)[O-])cc1	0.0
CS[C@H]1N[C@H]1c1ccc([N+](=O)[O-])cc1	6.9

C11H20O3 (±1 kJ/mol):

isomer	relative enthalpy (kJ/mol)
CCO[C@H]1C[C@@]2(OC)CC[C@H]2CCO1	0.0
CCO[C@H]1C[C@@]2(OC)CC[C@@H]2CCO1	7.3
CCO[C@H]1C[C@]2(OC)CC[C@@H]2CCO1	11.3
CCO[C@H]1C[C@]2(OC)CC[C@H]2CCO1	11.3

C5H6N4O (±0.8 kJ/mol):

isomer	relative enthalpy (kJ/mol)
C/C(=N\O)c1cnncn1	0.0
C/C(=N/O)c1cnncn1	15.7

C14H17F3N4S (±1.3 kJ/mol):

isomer	relative enthalpy (kJ/mol)
NN[C@]12C[C@H](C#Cc3nnsc3F)CC[C@H]1CC[C@H]2C(F)F	0.0
NN[C@]12C[C@H](C#Cc3nnsc3F)CC[C@@H]1CC[C@H]2C(F)F	0.2
NN[C@]12C[C@H](C#Cc3nnsc3F)CC[C@H]1CC[C@@H]2C(F)F	1.5
NN[C@]12C[C@H](C#Cc3nnsc3F)CC[C@@H]1CC[C@@H]2C(F)F	7.2

C7H13NOS (±0.8 kJ/mol):

isomer	relative enthalpy (kJ/mol)
CC(=O)[C@H](N)[C@@H]1CCSC1	0.0
CC(=O)[C@H](N)[C@H]1CCSC1	0.4

C13H13FO2 (±1.1 kJ/mol):

isomer	relative enthalpy (kJ/mol)
COC(=O)/C=C/[C@H]1C[C@@H]1c1ccc(F)cc1	0.0
COC(=O)/C=C/[C@H]1C[C@H]1c1ccc(F)cc1	1.7
COC(=O)/C=C\[C@H]1C[C@@H]1c1ccc(F)cc1	4.1
COC(=O)/C=C\[C@H]1C[C@H]1c1ccc(F)cc1	5.9